Acidities of c1cc2c(c(CNc3ccc4nncnc4c3)c1)CCNCCC2 (computed, gas phase, 298.15 K, from a machine-learned potential, ±3 kJ/mol):

ion formed,atom,deprotonation enthalpy (kJ/mol)
c1cc2c(c(C[N-]c3ccc4nncnc4c3)c1)CCNCCC2,N,1412.7
c1cc2c(c(CNc3ccc4nncnc4c3)c1)CC[N-]CCC2,N,1576.1